Reaction energies, computed (isolated molecules, 298.15 K, ±3 kJ/mol)

reaction: type; heat of reaction (kJ/mol); Gibbs energy of reaction (kJ/mol)
CC#CC(Cc1ccc([N+](=O)[O-])cc1)=NC + ClCl (chlorine) -> CC#CC(=NC)C(Cl)c1ccc([N+](=O)[O-])cc1 + Cl (hydrogen chloride): chlorination of a saturated carbon; -113; -110
CC#CC(Cc1ccc([N+](=O)[O-])cc1)=NC + ClCl (chlorine) -> CC#CC(Cc1ccc([N+](=O)[O-])cc1Cl)=NC + Cl (hydrogen chloride): chlorination of the aromatic ring; -118; -114
CC#CC(Cc1ccc([N+](=O)[O-])cc1)=NC + 3 [H][H] (hydrogen) -> CC#CC(Cc1ccc(N)cc1)=NC + 2 O (water): reduction of the nitro group with hydrogen; -435; -422
CC#CC(Cc1ccc([N+](=O)[O-])cc1)=NC + C (methane) -> CC#CC + CN=CCc1ccc([N+](=O)[O-])cc1: exchange of groups with methane; 29; 23
CC#CC(Cc1ccc([N+](=O)[O-])cc1)=NC + O[N+](=O)[O-] (nitric acid) -> CC#CC(Cc1ccc([N+](=O)[O-])c([N+](=O)[O-])c1)=NC + O (water): nitration of the aromatic ring with nitric acid; -86; -76
CC#CC(Cc1ccc([N+](=O)[O-])cc1)=NC + ClCl (chlorine) -> CC#CC(Cc1ccc([N+](=O)[O-])c(Cl)c1)=NC + Cl (hydrogen chloride): chlorination of the aromatic ring; -94; -91
CC#CC(Cc1ccc([N+](=O)[O-])cc1)=NC + [H][H] (hydrogen) -> CC=CC(Cc1ccc([N+](=O)[O-])cc1)=NC: hydrogenation of the C#C bond to C=C; -159; -117
CC#CC(Cc1ccc([N+](=O)[O-])cc1)=NC + [H][H] (hydrogen) -> CC#CC(Cc1ccc([N+](=O)[O-])cc1)NC: hydrogenation of the C=N bond; -76; -36
Cc1cccc(F)c1Cl + O[N+](=O)[O-] (nitric acid) -> Cc1cc([N+](=O)[O-])cc(F)c1Cl + O (water): nitration of the aromatic ring with nitric acid; -121; -115
Cc1cccc(F)c1Cl + ClCl (chlorine) -> Fc1cccc(CCl)c1Cl + Cl (hydrogen chloride): chlorination of a saturated carbon; -107; -105
Cc1cccc(F)c1Cl + ClCl (chlorine) -> Cc1cc(Cl)cc(F)c1Cl + Cl (hydrogen chloride): chlorination of the aromatic ring; -119; -117
Cc1cccc(F)c1Cl + O[N+](=O)[O-] (nitric acid) -> Cc1ccc([N+](=O)[O-])c(F)c1Cl + O (water): nitration of the aromatic ring with nitric acid; -94; -89
C[Si](C)(C)c1cnsc1 + ClCl (chlorine) -> C[Si](C)(C)c1cnsc1Cl + Cl (hydrogen chloride): chlorination of the aromatic ring; -110; -107
C[Si](C)(C)c1cnsc1 + O[N+](=O)[O-] (nitric acid) -> C[Si](C)(C)c1csnc1[N+](=O)[O-] + O (water): nitration of the aromatic ring with nitric acid; -115; -107
C[Si](C)(C)c1cnsc1 + ClCl (chlorine) -> C[Si](C)(CCl)c1cnsc1 + Cl (hydrogen chloride): chlorination of a saturated carbon; -106; -105
C[Si](C)(C)c1cnsc1 + O[N+](=O)[O-] (nitric acid) -> C[Si](C)(C)c1cnsc1[N+](=O)[O-] + O (water): nitration of the aromatic ring with nitric acid; -105; -97
C[Si](C)(C)c1cnsc1 + ClCl (chlorine) -> C[Si](C)(C)c1csnc1Cl + Cl (hydrogen chloride): chlorination of the aromatic ring; -127; -123